## Computed binding of pairs of molecules (isolated molecules, best geometry found, against the relaxed molecules far apart, from a machine-learned potential, ±0.004 eV)

| pair | binding energy (eV) |
| --- | --- |
| C[N+](=O)[O-] (nitromethane) with C1=CCC=C1 (cyclopentadiene) | 0.201 |
| C=C[C@@H]1C=N1 with CCO (ethanol) | 0.223 |
| C[C@@H](Br)[N+](=O)[O-] with CN(C)C (trimethylamine) | 0.317 |
| CC#CC=C=O with C#N (hydrogen cyanide) | 0.169 |